Computed conformers of O=C(Nc1cnsc1)[C@@H]1C[C@@H](S)C[C@@H]2CC[C@@](Br)(C(=O)O)CC[C@@H]21 (gas phase, atoms numbered as in the SMILES, hydrogens last, from a machine-learned potential, ±0.1 kcal/mol):

{"conformer": "1", "shape": "O1-C2-N3-C4 3°; C2-N3-C4-C5 177°; O1-C2-C9-C10 22°; C10-C11-S12-H32 -62°; C16-C17-C19-O20 135°; C2 on C9 equatorial; S12 on C11 axial; C15 on C14 equatorial; C23 on C24 axial", "delta_e_kcal_per_mol": 0.00}
{"conformer": "2", "shape": "O1-C2-N3-C4 0°; C2-N3-C4-C5 -179°; O1-C2-C9-C10 177°; C10-C11-S12-H32 72°; C16-C17-C19-O20 -11°; C2 on C9 equatorial; S12 on C11 axial; C15 on C14 equatorial; C23 on C24 axial", "delta_e_kcal_per_mol": 0.35}
{"conformer": "3", "shape": "O1-C2-N3-C4 2°; C2-N3-C4-C5 177°; O1-C2-C9-C10 128°; C10-C11-S12-H32 80°; C16-C17-C19-O20 -10°; C2 on C9 equatorial; S12 on C11 axial; C15 on C14 equatorial; C23 on C24 axial", "delta_e_kcal_per_mol": 0.65}
{"conformer": "4", "shape": "O1-C2-N3-C4 1°; C2-N3-C4-C5 -177°; O1-C2-C9-C10 29°; C10-C11-S12-H32 76°; C16-C17-C19-O20 137°; C2 on C9 equatorial; S12 on C11 axial; C15 on C14 equatorial; C23 on C24 axial", "delta_e_kcal_per_mol": 0.97}
{"conformer": "5", "shape": "O1-C2-N3-C4 3°; C2-N3-C4-C5 -179°; O1-C2-C9-C10 26°; C10-C11-S12-H32 -180°; C16-C17-C19-O20 142°; C2 on C9 equatorial; S12 on C11 axial; C15 on C14 equatorial; C23 on C24 axial", "delta_e_kcal_per_mol": 2.36}